# Conformers, computed (isolated molecules, atoms numbered as in the SMILES, hydrogens last, ±0.4 kJ/mol)

## C=C[C@H](CF)OC/C=C/[S@](C)=O

conformer: shape, energy above the lowest (kJ/mol)
1: C1-C2-C3-C4 -118°; C2-C3-C4-F5 -54°; C2-C3-O6-C7 -70°; C3-O6-C7-C8 178°; O6-C7-C8-C9 -3°, 0.0
2: C1-C2-C3-C4 -118°; C2-C3-C4-F5 178°; C2-C3-O6-C7 -144°; C3-O6-C7-C8 78°; O6-C7-C8-C9 6°, 6.5
3: C1-C2-C3-C4 -116°; C2-C3-C4-F5 66°; C2-C3-O6-C7 -67°; C3-O6-C7-C8 -178°; O6-C7-C8-C9 0°, 9.2
4: C1-C2-C3-C4 -108°; C2-C3-C4-F5 68°; C2-C3-O6-C7 -129°; C3-O6-C7-C8 -66°; O6-C7-C8-C9 115°, 10.4
5: C1-C2-C3-C4 -127°; C2-C3-C4-F5 -51°; C2-C3-O6-C7 58°; C3-O6-C7-C8 -178°; O6-C7-C8-C9 3°, 11.4

## C=C[C@H](CF)OC/C=C/[S@@](C)=O

1: C1-C2-C3-C4 -117°; C2-C3-C4-F5 -55°; C2-C3-O6-C7 -70°; C3-O6-C7-C8 176°; O6-C7-C8-C9 -5°, 0.0
2: C1-C2-C3-C4 110°; C2-C3-C4-F5 58°; C2-C3-O6-C7 -82°; C3-O6-C7-C8 171°; O6-C7-C8-C9 -3°, 0.6
3: C1-C2-C3-C4 -106°; C2-C3-C4-F5 175°; C2-C3-O6-C7 -159°; C3-O6-C7-C8 162°; O6-C7-C8-C9 -3°, 3.8
4: C1-C2-C3-C4 -111°; C2-C3-C4-F5 68°; C2-C3-O6-C7 -146°; C3-O6-C7-C8 82°; O6-C7-C8-C9 3°, 5.4
5: C1-C2-C3-C4 -119°; C2-C3-C4-F5 -52°; C2-C3-O6-C7 -67°; C3-O6-C7-C8 -172°; O6-C7-C8-C9 -127°, 7.7

## C=C[C@H](CF)OC/C=C\[S@](C)=O

1: C1-C2-C3-C4 -121°; C2-C3-C4-F5 171°; C2-C3-O6-C7 -80°; C3-O6-C7-C8 -81°; O6-C7-C8-C9 119°, 0.0
2: C1-C2-C3-C4 -116°; C2-C3-C4-F5 172°; C2-C3-O6-C7 -74°; C3-O6-C7-C8 -179°; O6-C7-C8-C9 -140°, 0.3
3: C1-C2-C3-C4 -128°; C2-C3-C4-F5 -54°; C2-C3-O6-C7 -81°; C3-O6-C7-C8 -89°; O6-C7-C8-C9 126°, 0.5
4: C1-C2-C3-C4 -121°; C2-C3-C4-F5 62°; C2-C3-O6-C7 -69°; C3-O6-C7-C8 -167°; O6-C7-C8-C9 23°, 1.7
5: C1-C2-C3-C4 -111°; C2-C3-C4-F5 -54°; C2-C3-O6-C7 -159°; C3-O6-C7-C8 78°; O6-C7-C8-C9 -118°, 1.8

## C=C[C@H](CF)OC/C=C\[S@@](C)=O

1: C1-C2-C3-C4 -119°; C2-C3-C4-F5 172°; C2-C3-O6-C7 -75°; C3-O6-C7-C8 -74°; O6-C7-C8-C9 120°, 0.0
2: C1-C2-C3-C4 -117°; C2-C3-C4-F5 175°; C2-C3-O6-C7 -72°; C3-O6-C7-C8 179°; O6-C7-C8-C9 -8°, 6.3
3: C1-C2-C3-C4 107°; C2-C3-C4-F5 167°; C2-C3-O6-C7 -82°; C3-O6-C7-C8 178°; O6-C7-C8-C9 -161°, 7.8
4: C1-C2-C3-C4 -128°; C2-C3-C4-F5 63°; C2-C3-O6-C7 -86°; C3-O6-C7-C8 -89°; O6-C7-C8-C9 119°, 8.2
5: C1-C2-C3-C4 -116°; C2-C3-C4-F5 63°; C2-C3-O6-C7 -68°; C3-O6-C7-C8 177°; O6-C7-C8-C9 -61°, 10.1

## C=C[C@H](CF)OC/C=C/SC

1: C1-C2-C3-C4 -119°; C2-C3-C4-F5 172°; C2-C3-O6-C7 -78°; C3-O6-C7-C8 -79°; O6-C7-C8-C9 -12°, 0.0
2: C1-C2-C3-C4 -119°; C2-C3-C4-F5 172°; C2-C3-O6-C7 -77°; C3-O6-C7-C8 -81°; O6-C7-C8-C9 -7°, 0.3
3: C1-C2-C3-C4 -117°; C2-C3-C4-F5 173°; C2-C3-O6-C7 -78°; C3-O6-C7-C8 -81°; O6-C7-C8-C9 -7°, 0.3
4: C1-C2-C3-C4 118°; C2-C3-C4-F5 171°; C2-C3-O6-C7 -146°; C3-O6-C7-C8 80°; O6-C7-C8-C9 4°, 3.2
5: C1-C2-C3-C4 -117°; C2-C3-C4-F5 -53°; C2-C3-O6-C7 -66°; C3-O6-C7-C8 -176°; O6-C7-C8-C9 2°, 5.1

## C=C[C@H](CF)OC/C=C\c1ccc(C)cc1

1: C1-C2-C3-C4 -120°; C2-C3-C4-F5 171°; C2-C3-O6-C7 -75°; C3-O6-C7-C8 -175°; O6-C7-C8-C9 -100°, 0.0
2: C1-C2-C3-C4 -119°; C2-C3-C4-F5 172°; C2-C3-O6-C7 -73°; C3-O6-C7-C8 -178°; O6-C7-C8-C9 -146°, 0.6
3: C1-C2-C3-C4 109°; C2-C3-C4-F5 58°; C2-C3-O6-C7 -83°; C3-O6-C7-C8 175°; O6-C7-C8-C9 96°, 1.3
4: C1-C2-C3-C4 -119°; C2-C3-C4-F5 -52°; C2-C3-O6-C7 -66°; C3-O6-C7-C8 -175°; O6-C7-C8-C9 -146°, 2.5
5: C1-C2-C3-C4 -110°; C2-C3-C4-F5 176°; C2-C3-O6-C7 -149°; C3-O6-C7-C8 168°; O6-C7-C8-C9 -95°, 3.6